## Geometry (computed, isolated molecules, Å, at the energy minimum)

### CCC(C)(C)[C@]1(Cc2occc2SC)O[C@](F)(OC)CC[C@@H]1O, C17H27FO4S

50
C17H27FO4S
C 2.0480 0.1234 1.7376
H -2.8662 -1.3037 4.6526
H 0.8185 -1.4583 0.9661
H 3.1976 1.9461 2.0226
H -0.4742 0.9160 1.5628
C -1.8416 -1.4546 1.9373
C 0.4846 0.2669 -0.2555
H -1.9662 0.3547 -1.8220
H -2.1828 0.2950 4.2586
O 2.4716 3.2566 -0.1210
H 2.7459 -0.5478 2.2349
H -0.7915 1.6353 -2.1607
C -0.1823 -1.7627 -1.6720
H -1.3480 1.3348 0.1153
C 2.7712 1.3528 1.2170
C -0.7955 0.5319 0.5986
C 0.1529 -0.2504 -1.6983
H 0.7890 4.4470 -0.3925
C 1.8042 2.2201 0.4579
H 0.7512 -2.3334 -1.6907
C -1.7211 -0.5974 0.8794
H -1.4307 -0.7148 5.5119
S -0.8307 -1.4919 3.3640
C -1.0067 0.5739 -2.2801
H 1.2894 0.4005 2.4653
H -0.5884 -1.9977 -3.8002
H -2.0333 -1.8297 -2.8044
H 2.2808 -0.3677 -2.2583
H 2.3033 4.9682 -1.1620
H 1.3785 3.6145 -1.8521
O -2.6988 -0.8699 -0.0319
O 2.5390 -1.1688 -0.1359
C 1.4275 -0.6389 0.5757
H 1.1318 -0.5442 -3.5934
C 1.3336 -0.0199 -2.6579
H 2.2203 -1.8346 -0.7457
H -3.3231 -3.1230 2.2546
F 0.8857 2.7542 1.3811
H -1.0918 0.3751 -3.3479
O 1.0823 1.5564 -0.5105
C -3.4283 -1.9162 0.4457
H 1.4410 1.0379 -2.8854
H 3.5652 1.0687 0.5298
C 1.6738 4.1152 -0.9324
H -4.2397 -2.2438 -0.1776
H -0.6837 -2.0381 -0.7450
H -1.1277 -3.3389 -2.7975
C -1.0320 -2.2546 -2.8385
C -2.9510 -2.3203 1.6430
C -1.9520 -0.7240 4.5572

Rotational constants (GHz): 0.321, 0.212, 0.164

### CCC(C)(C)[C@]1(Cc2occc2SC)O[C@@](F)(OC)CC[C@H]1O, C17H27FO4S

50
C17H27FO4S
O 0.0240 2.2833 1.6369
C 2.1206 1.6258 -1.7272
C 0.5584 -0.0907 1.3096
H -1.7109 -0.7848 4.5544
C -1.0280 3.0663 2.0258
C -2.7051 -0.6340 4.1425
H 2.7378 -1.2010 -2.1439
C -0.3265 1.4575 -1.7750
C -0.2299 -3.7449 -0.9135
H -3.3302 -1.4941 4.3724
C 0.9136 -0.0624 -0.2033
C -2.0856 2.2989 2.3597
H -0.8164 -1.8097 -1.6371
H 0.0446 -1.0187 1.5471
H -2.6992 0.7969 -0.6313
H 0.7543 3.0411 -2.6545
H 1.4751 -0.0500 1.8949
C 2.1910 0.8002 -0.4489
H -2.7198 0.6455 -2.4076
C -1.6656 0.9353 2.1672
H -0.8691 -1.9750 0.0940
H 1.5870 -2.4966 1.1903
H -0.8559 4.1260 2.0017
O -0.2821 0.4731 -0.8200
H -3.0508 2.6386 2.6911
F -0.3294 0.8139 -3.0254
H 0.3618 -4.0721 -1.7680
C -2.6715 1.3420 -1.5722
H -3.5054 2.0338 -1.6240
H -3.1547 0.2592 4.5681
H 2.1765 0.9847 -2.6048
H 0.1825 -4.2151 -0.0219
C 1.1035 -1.5316 -0.7209
H 2.3278 -3.2391 -0.2197
C -0.3768 0.9814 1.7280
C 2.0468 -2.2859 0.2257
O -1.4972 2.1493 -1.6568
C -0.2760 -2.2256 -0.7870
H 1.7421 -2.6000 -2.4762
S -2.6308 -0.5111 2.3400
O 2.5448 1.6332 0.6444
C 0.8299 2.4187 -1.7661
H 2.9857 2.2862 -1.7365
C 1.7118 -1.5685 -2.1268
H 3.0270 0.1089 -0.5232
H 1.1157 -0.9934 -2.8318
H 0.7240 3.0625 -0.8930
H 1.8027 2.2034 0.8669
H -1.2388 -4.1322 -1.0505
H 2.9667 -1.7294 0.4067

Rotational constants (GHz): 0.308, 0.227, 0.191

### CCC(C)(C)[C@]1(Cc2occc2SC)O[C@@](F)(OC)CC[C@@H]1O, C17H27FO4S

50
C17H27FO4S
H -1.5974 2.0776 1.9389
H -0.7310 -2.8876 4.7746
C 0.3740 -0.6152 -1.9429
C 2.2925 0.4237 1.2749
H -3.2541 1.2589 -1.9463
H -3.5429 -0.1698 -0.0613
O 0.5172 -1.8993 3.5456
H 3.6756 -0.8917 -4.3251
H -2.6901 2.9210 -2.0632
H 1.1874 1.4308 -0.2690
H 2.2618 -1.7157 1.7110
F 0.4770 0.3456 3.5293
C -2.1573 1.2139 1.5977
C -2.8246 2.0839 -1.3791
C -1.4849 1.6999 -0.7612
H -3.5509 2.3896 -0.6265
O -0.7635 -0.7656 -2.6812
C 2.0870 -0.7679 2.2182
O -0.2856 -0.8201 1.7645
C 0.7911 0.0539 -4.0505
H -1.4815 -2.3878 3.2401
C -0.8079 -2.0926 4.0412
H 4.9453 -0.8753 -3.0886
H -2.4541 -1.3439 0.6600
C -2.5181 -0.5380 -0.0720
C -1.5622 0.5997 0.3203
H -0.3408 -1.8859 -0.4248
O 0.6343 2.1922 1.4851
H 3.5954 -2.0234 -2.9514
H -1.0322 2.5792 -0.3016
H -2.3219 -0.9441 -1.0595
H -0.8191 1.4000 -1.5702
C -0.4925 -0.3529 -3.9484
H 2.7561 -0.7269 3.0739
C 0.6775 -0.8220 2.7339
C 0.9915 1.0474 0.7327
H -1.3079 -0.4141 -4.6450
H 0.5323 1.9100 2.3989
H 2.8139 1.2297 1.7874
C 1.3674 -0.1294 -2.7462
H -2.2055 0.4793 2.3987
H 2.9228 0.1174 0.4442
H 1.2822 0.4392 -4.9263
H -3.1767 1.5360 1.3851
H 1.3175 -1.3566 -0.2428
C 0.3158 -1.0224 -0.5124
C -0.1365 0.0048 0.5742
C 3.8824 -1.0237 -3.2665
S 3.0163 0.2244 -2.2869
H -1.1752 -1.1862 4.5185

Rotational constants (GHz): 0.345, 0.198, 0.157

### C[Si](C)(C)[N@]1C[C@H]1C(N)=O, C6H14N2OSi

24
C6H14N2OSi
N 0.5612 -3.0424 -1.0180
Si 0.2322 1.1216 0.0574
C -0.0549 -2.9060 0.1796
H -1.0124 2.2770 -1.7333
H -2.3710 -0.3208 -0.0629
H 0.7750 -2.2100 -1.5388
C 0.0256 2.2596 -1.3977
H 2.6457 0.6866 -0.2240
O -0.2038 -3.8062 0.9845
C -0.5994 -1.5322 0.4371
C -1.6005 -0.9492 -0.4946
H -0.7599 1.0418 2.3429
H -0.7083 -1.3103 1.4921
C 2.0049 0.9977 0.6012
H -1.8963 -1.5256 -1.3611
H 2.3701 1.9575 0.9688
H 0.6431 1.9368 -2.2358
C -0.8365 1.7001 1.4765
H 0.9942 -3.9194 -1.2378
H -1.8884 1.7694 1.1962
H 2.1163 0.2693 1.4058
H 0.3087 3.2817 -1.1426
H -0.5200 2.6950 1.7951
N -0.2255 -0.4720 -0.4908

Rotational constants (GHz): 1.985, 0.636, 0.627

### C[Si](C)(C)[N@]1C[C@@H]1C(N)=O, C6H14N2OSi

24
C6H14N2OSi
H 0.3347 -2.3073 -1.5431
C -1.2466 1.6971 -0.7457
H -2.1737 1.2482 1.1952
H 2.0204 -1.8122 -1.5771
H 2.3685 -2.3861 1.3211
H 2.9466 0.5389 0.4648
H -2.4126 3.2001 0.0614
H -1.9188 -0.8684 -1.0542
Si 0.8440 -0.7277 0.2891
C -1.6436 0.7814 0.3711
H 1.6752 1.5410 -0.2408
C 1.0017 -1.4516 -1.4199
H 0.6886 -2.9034 1.4520
N -1.7681 2.9472 -0.6616
N -0.8018 -0.3305 0.7314
C 1.8873 0.7947 0.5233
H 1.3083 -1.6603 2.5358
C -2.0093 -0.6163 -0.0034
H -2.8087 -1.1024 0.5417
C 1.3520 -2.0391 1.5146
H 0.7664 -0.7159 -2.1855
H 1.7094 1.2379 1.5045
O -0.5154 1.3511 -1.6549
H -1.6044 3.5835 -1.4196

Rotational constants (GHz): 1.867, 0.790, 0.732

### C[S@](=O)CC(O)(O)C(C)(C)C, C7H16O3S

27
C7H16O3S
C -0.5168 1.1167 1.8798
H -2.3256 0.4749 -0.9933
H -2.5911 -1.3969 0.7557
H -1.7258 -1.2554 2.2988
H -1.1783 1.7908 -0.7114
H -2.6324 1.6777 0.2672
H -2.9778 -0.0944 1.8849
H 0.0900 1.9124 1.4464
O -0.7095 -1.4495 -0.8166
H 1.5236 0.8388 0.1977
H 0.6661 0.7267 -1.3704
C 1.0550 0.1680 -0.5211
H 2.4384 0.6295 -2.9101
H -1.3075 1.5942 2.4584
C -1.1423 0.2242 0.8093
H 3.9815 -0.2327 -2.6654
H 0.1030 0.5359 2.5611
C 3.1553 0.2738 -2.1731
C -0.0620 -0.6543 0.1294
C -1.8584 1.0894 -0.2269
S 2.3567 -0.9362 -1.1178
H -0.0228 -1.8427 -1.3856
C -2.1683 -0.6970 1.4734
O 0.6060 -1.4674 1.0828
H 3.5327 1.0912 -1.5606
H 0.0281 -2.2171 1.2488
O 1.6822 -1.9005 -2.0415

Rotational constants (GHz): 1.801, 0.593, 0.560